Computed dissociation curves (gas phase, molecules kept rigid in the shapes that they have in contact, zero with the same shapes far apart, machine-learned potential, ±0.4 kJ/mol):

**C=CCC(=C)C and F, C···H**

{"distance_angstrom": 1.73, "interaction_energy_kj_per_mol": -10}
{"distance_angstrom": 1.93, "interaction_energy_kj_per_mol": -22}
{"distance_angstrom": 2.13, "interaction_energy_kj_per_mol": -25}
{"distance_angstrom": 2.33, "interaction_energy_kj_per_mol": -23}
{"distance_angstrom": 2.53, "interaction_energy_kj_per_mol": -20}
{"distance_angstrom": 2.83, "interaction_energy_kj_per_mol": -15}
{"distance_angstrom": 3.13, "interaction_energy_kj_per_mol": -11}
{"distance_angstrom": 3.63, "interaction_energy_kj_per_mol": -6}
{"distance_angstrom": 4.13, "interaction_energy_kj_per_mol": -3}
{"distance_angstrom": 5.13, "interaction_energy_kj_per_mol": -1}
{"distance_angstrom": 6.13, "interaction_energy_kj_per_mol": 0}
{"distance_angstrom": 8.13, "interaction_energy_kj_per_mol": 0}

**CC(C)[C@@H](O)Cl and CO, Cl···H**

{"distance_angstrom": 2.10, "interaction_energy_kj_per_mol": -21}
{"distance_angstrom": 2.30, "interaction_energy_kj_per_mol": -38}
{"distance_angstrom": 2.50, "interaction_energy_kj_per_mol": -41}
{"distance_angstrom": 2.70, "interaction_energy_kj_per_mol": -39}
{"distance_angstrom": 2.90, "interaction_energy_kj_per_mol": -34}
{"distance_angstrom": 3.20, "interaction_energy_kj_per_mol": -26}
{"distance_angstrom": 3.50, "interaction_energy_kj_per_mol": -19}
{"distance_angstrom": 4.00, "interaction_energy_kj_per_mol": -10}
{"distance_angstrom": 4.50, "interaction_energy_kj_per_mol": -6}
{"distance_angstrom": 5.50, "interaction_energy_kj_per_mol": -2}
{"distance_angstrom": 6.50, "interaction_energy_kj_per_mol": -1}
{"distance_angstrom": 8.50, "interaction_energy_kj_per_mol": 0}

**NN and BrBr, N···Br**

{"distance_angstrom": 2.09, "interaction_energy_kj_per_mol": -8}
{"distance_angstrom": 2.29, "interaction_energy_kj_per_mol": -34}
{"distance_angstrom": 2.49, "interaction_energy_kj_per_mol": -39}
{"distance_angstrom": 2.69, "interaction_energy_kj_per_mol": -36}
{"distance_angstrom": 2.89, "interaction_energy_kj_per_mol": -31}
{"distance_angstrom": 3.19, "interaction_energy_kj_per_mol": -22}
{"distance_angstrom": 3.49, "interaction_energy_kj_per_mol": -15}
{"distance_angstrom": 3.99, "interaction_energy_kj_per_mol": -8}
{"distance_angstrom": 4.49, "interaction_energy_kj_per_mol": -5}
{"distance_angstrom": 5.49, "interaction_energy_kj_per_mol": -2}
{"distance_angstrom": 6.49, "interaction_energy_kj_per_mol": 0}
{"distance_angstrom": 8.49, "interaction_energy_kj_per_mol": 0}

**CC[C@@H](S)Cl and c1cc[nH]c1, S···C**

{"distance_angstrom": 3.23, "interaction_energy_kj_per_mol": -15}
{"distance_angstrom": 3.43, "interaction_energy_kj_per_mol": -26}
{"distance_angstrom": 3.63, "interaction_energy_kj_per_mol": -29}
{"distance_angstrom": 3.83, "interaction_energy_kj_per_mol": -27}
{"distance_angstrom": 4.03, "interaction_energy_kj_per_mol": -24}
{"distance_angstrom": 4.33, "interaction_energy_kj_per_mol": -19}
{"distance_angstrom": 4.63, "interaction_energy_kj_per_mol": -14}
{"distance_angstrom": 5.13, "interaction_energy_kj_per_mol": -9}
{"distance_angstrom": 5.63, "interaction_energy_kj_per_mol": -6}
{"distance_angstrom": 6.63, "interaction_energy_kj_per_mol": -3}
{"distance_angstrom": 7.63, "interaction_energy_kj_per_mol": -1}
{"distance_angstrom": 9.63, "interaction_energy_kj_per_mol": 0}